Electron affinities of radicals (calculated, isolated molecules, 298.15 K, from a machine-learned potential, ±0.02 eV)

radical	anion	electron affinity (eV)
O=C(Cl)[CH]F	O=C(Cl)[CH-]F	2.536
C#CC1=NC(C2CC2)=C[N]1	C#Cc1nc(C2CC2)c[n-]1	2.574
[C]#Cc1nc(C2CC2)c[nH]1	[C-]#Cc1nc(C2CC2)c[nH]1	3.074